Conformers, computed (gas phase, atoms numbered as in the SMILES, hydrogens last, ±0.4 kJ/mol):

Nc1cc(OCc2ccsn2)cnc1C(=O)c1nncs1:

| conformer | shape | relative energy (kJ/mol) |
| --- | --- | --- |
| 1 | H22-N1-C2-C3 -178°; C3-C4-O5-C6 0°; C4-O5-C6-C7 71°; O5-C6-C7-C8 44°; N13-C14-C15-O16 180°; hydrogen bond N1-H···O16 1.89 Å | 0.00 |
| 2 | H22-N1-C2-C3 -178°; C3-C4-O5-C6 0°; C4-O5-C6-C7 -72°; O5-C6-C7-C8 -47°; N13-C14-C15-O16 -180°; hydrogen bond N1-H···O16 1.89 Å | 0.04 |
| 3 | H22-N1-C2-C3 176°; C3-C4-O5-C6 -2°; C4-O5-C6-C7 -69°; O5-C6-C7-C8 -42°; N13-C14-C15-O16 -180°; hydrogen bond N1-H···O16 1.90 Å | 0.09 |
| 4 | H22-N1-C2-C3 170°; C3-C4-O5-C6 3°; C4-O5-C6-C7 69°; O5-C6-C7-C8 43°; N13-C14-C15-O16 -166°; hydrogen bond N1-H···O16 1.93 Å | 8.49 |
| 5 | H22-N1-C2-C3 -11°; C3-C4-O5-C6 0°; C4-O5-C6-C7 72°; O5-C6-C7-C8 46°; N13-C14-C15-O16 165°; hydrogen bond N1-H···O16 1.94 Å | 8.85 |

Nc1cc(Oc2cccc3cnc4c(c23)NCN4)ccc1C(F)F:

| conformer | shape | relative energy (kJ/mol) |
| --- | --- | --- |
| 1 | H25-N1-C2-C3 14°; C3-C4-O5-C6 172°; C4-O5-C6-C7 102°; C20-C21-C22-F23 -2° | 0.00 |
| 2 | H25-N1-C2-C3 144°; C3-C4-O5-C6 -9°; C4-O5-C6-C7 106°; C20-C21-C22-F23 -3° | 3.80 |
| 3 | H25-N1-C2-C3 144°; C3-C4-O5-C6 144°; C4-O5-C6-C7 -47°; C20-C21-C22-F23 -3° | 4.00 |
| 4 | H25-N1-C2-C3 -14°; C3-C4-O5-C6 69°; C4-O5-C6-C7 14°; C20-C21-C22-F23 121° | 4.31 |
| 5 | H25-N1-C2-C3 -14°; C3-C4-O5-C6 40°; C4-O5-C6-C7 41°; C20-C21-C22-F23 120° | 4.90 |

Nc1cc(S(=O)(=O)N[C@@H]2CC[C@@H]3O[C@@H](CO)CC[C@@H]32)ccn1:

| conformer | shape | relative energy (kJ/mol) |
| --- | --- | --- |
| 1 | H23-N1-C2-C3 27°; C3-C4-S5-O6 -160°; C4-S5-N8-C9 68°; S5-N8-C9-C10 -96°; O13-C14-C15-O16 -49°; C11 on C12 equatorial; C15 on C14 axial; C9 on C19 axial; hydrogen bond N8-H···O13 2.27 Å; hydrogen bond O16-H···O13 2.18 Å | 0.00 |
| 2 | H23-N1-C2-C3 -165°; C3-C4-S5-O6 -12°; C4-S5-N8-C9 -61°; S5-N8-C9-C10 -149°; O13-C14-C15-O16 59°; C11 on C12 axial; C15 on C14 equatorial; C9 on C19 equatorial | 1.20 |
| 3 | H23-N1-C2-C3 24°; C3-C4-S5-O6 12°; C4-S5-N8-C9 62°; S5-N8-C9-C10 -99°; O13-C14-C15-O16 -59°; C11 on C12 axial; C15 on C14 equatorial; C9 on C19 equatorial | 3.05 |
| 4 | H23-N1-C2-C3 165°; C3-C4-S5-O6 20°; C4-S5-N8-C9 -85°; S5-N8-C9-C10 -114°; O13-C14-C15-O16 -50°; C11 on C12 equatorial; C15 on C14 axial; C9 on C19 axial; hydrogen bond N8-H···O13 2.25 Å; hydrogen bond O16-H···O13 2.20 Å | 4.15 |
| 5 | H23-N1-C2-C3 -25°; C3-C4-S5-O6 -8°; C4-S5-N8-C9 -84°; S5-N8-C9-C10 -103°; O13-C14-C15-O16 -55°; hydrogen bond O16-H···O13 2.27 Å | 11.87 |